# Conformers, calculated (gas phase, atoms numbered as in the SMILES, hydrogens last, machine-learned potential, ±0.004 eV)

## C[P@@](CS(N)(=O)=O)[C@@H]1CNc2nsc(CCO)c21

conformer  shape                                                                                                                              relative energy (eV)
1          C1-P2-C3-S4 -142°; P2-C3-S4-N5 -176°; C3-S4-N5-H24 -126°; C1-P2-C8-C9 -54°; S13-C14-C15-C16 -88°; hydrogen bond O17-H···O6 2.02 Å  0.000
2          C1-P2-C3-S4 -174°; P2-C3-S4-N5 61°; C3-S4-N5-H24 -59°; C1-P2-C8-C9 68°; S13-C14-C15-C16 66°                                        0.015
3          C1-P2-C3-S4 -172°; P2-C3-S4-N5 -36°; C3-S4-N5-H24 135°; C1-P2-C8-C9 66°; S13-C14-C15-C16 99°; hydrogen bond N5-H···O17 2.05 Å      0.027
4          C1-P2-C3-S4 -171°; P2-C3-S4-N5 61°; C3-S4-N5-H24 73°; C1-P2-C8-C9 65°; S13-C14-C15-C16 76°                                         0.088
5          C1-P2-C3-S4 69°; P2-C3-S4-N5 -172°; C3-S4-N5-H24 115°; C1-P2-C8-C9 -176°; S13-C14-C15-C16 44°                                      0.099

## C[P@@](CS(N)(=O)=O)c1cc(NCN)ccc1OC(F)(F)F

conformer  shape                                                                                          relative energy (eV)
1          C1-P2-C3-S4 64°; P2-C3-S4-N5 74°; C3-S4-N5-H27 -104°; C1-P2-C8-C9 2°; C9-C10-N11-C12 22°       0.000
2          C1-P2-C3-S4 -90°; P2-C3-S4-N5 -66°; C3-S4-N5-H27 -124°; C1-P2-C8-C9 11°; C9-C10-N11-C12 -11°   0.009
3          C1-P2-C3-S4 63°; P2-C3-S4-N5 74°; C3-S4-N5-H27 128°; C1-P2-C8-C9 -2°; C9-C10-N11-C12 157°      0.012
4          C1-P2-C3-S4 62°; P2-C3-S4-N5 -174°; C3-S4-N5-H27 116°; C1-P2-C8-C9 6°; C9-C10-N11-C12 -156°    0.052
5          C1-P2-C3-S4 -95°; P2-C3-S4-N5 173°; C3-S4-N5-H27 121°; C1-P2-C8-C9 125°; C9-C10-N11-C12 -158°  0.104